Vibrations (computed, gas phase, harmonic)

NC(=O)/C=C/[C@@H]1C[C@@H]1C(N)=O, C7H10N2O2

Harmonic vibrations (cm^-1): 38, 50, 70, 118, 136, 159, 206, 247, 317, 336, 360, 379, 441, 528, 544, 573, 589, 630, 716, 753, 805, 833, 878, 888, 925, 943, 1008, 1017, 1072, 1084, 1099, 1127, 1130, 1186, 1230, 1282, 1298, 1327, 1385, 1416, 1457, 1493, 1628, 1630, 1695, 1752, 1754, 3151, 3169, 3179, 3184, 3192, 3251, 3603, 3614, 3735, 3755
Zero-point energy: 445 kJ/mol
Entropy at 298.15 K (vibrations below 60 cm^-1 counted as 60): 449.9 J/(mol K)
Rotational constants (GHz): 2.074, 0.540, 0.480

NC(=O)/C=C\[C@@H]1C[C@@H]1C(N)=O, C7H10N2O2

Harmonic vibrations (cm^-1): 33, 63, 78, 115, 130, 220, 257, 260, 318, 374, 410, 460, 524, 540, 566, 587, 607, 696, 727, 758, 793, 816, 828, 857, 892, 947, 997, 1030, 1078, 1082, 1098, 1117, 1142, 1158, 1221, 1259, 1294, 1322, 1368, 1445, 1470, 1499, 1628, 1641, 1680, 1737, 1764, 3145, 3159, 3179, 3182, 3192, 3244, 3551, 3607, 3686, 3746
Zero-point energy: 446 kJ/mol
Entropy at 298.15 K (vibrations below 60 cm^-1 counted as 60): 437.7 J/(mol K)
Rotational constants (GHz): 1.858, 0.782, 0.690

NC(=O)/C=C/[C@@H]1C[C@@H]1C1CC1, C9H13NO

Harmonic vibrations (cm^-1): 39, 53, 62, 114, 135, 156, 186, 259, 290, 340, 366, 450, 515, 535, 577, 631, 727, 741, 793, 840, 847, 858, 864, 910, 922, 932, 979, 1002, 1009, 1051, 1066, 1083, 1084, 1119, 1128, 1143, 1159, 1192, 1204, 1220, 1246, 1263, 1314, 1362, 1387, 1430, 1440, 1471, 1500, 1520, 1626, 1699, 1757, 3143, 3144, 3149, 3151, 3156, 3157, 3164, 3175, 3232, 3240, 3246, 3613, 3753
Zero-point energy: 538 kJ/mol
Entropy at 298.15 K (vibrations below 60 cm^-1 counted as 60): 448.8 J/(mol K)
Rotational constants (GHz): 2.251, 0.517, 0.453

NC(=O)/C=C/[C@@H]1C[C@@H]1C1CCC1, C10H15NO

Harmonic vibrations (cm^-1): 29, 42, 69, 106, 137, 139, 167, 182, 247, 298, 334, 371, 419, 462, 542, 571, 625, 633, 738, 756, 790, 841, 853, 855, 903, 917, 922, 937, 960, 980, 997, 1005, 1034, 1060, 1068, 1087, 1115, 1133, 1189, 1203, 1204, 1232, 1256, 1257, 1260, 1262, 1275, 1288, 1315, 1330, 1363, 1428, 1451, 1482, 1491, 1500, 1519, 1626, 1698, 1757, 3052, 3052, 3062, 3069, 3114, 3117, 3133, 3139, 3141, 3158, 3161, 3171, 3234, 3612, 3752
Zero-point energy: 614 kJ/mol
Entropy at 298.15 K (vibrations below 60 cm^-1 counted as 60): 467.4 J/(mol K)
Rotational constants (GHz): 1.610, 0.435, 0.374

NC(=O)/C=C/[C@@H]1C[C@@H]1CC(=O)O, C8H11NO3

Harmonic vibrations (cm^-1): 31, 67, 86, 94, 123, 155, 167, 261, 314, 333, 399, 425, 450, 502, 562, 572, 579, 605, 630, 716, 728, 803, 842, 860, 883, 905, 928, 960, 1000, 1013, 1020, 1069, 1116, 1122, 1135, 1184, 1212, 1232, 1254, 1275, 1313, 1334, 1377, 1395, 1401, 1430, 1485, 1500, 1639, 1697, 1757, 1801, 3070, 3136, 3142, 3163, 3175, 3186, 3189, 3238, 3559, 3696, 3767
Zero-point energy: 491 kJ/mol
Entropy at 298.15 K (vibrations below 60 cm^-1 counted as 60): 455.8 J/(mol K)
Rotational constants (GHz): 1.327, 0.612, 0.473

NC(=O)/C=C/[C@@H]1C[C@H]1CCl, C7H10ClNO

Harmonic vibrations (cm^-1): 26, 49, 94, 101, 118, 140, 181, 244, 270, 344, 441, 456, 539, 563, 647, 725, 747, 802, 853, 879, 890, 921, 936, 972, 1003, 1073, 1078, 1092, 1113, 1116, 1159, 1222, 1255, 1256, 1295, 1326, 1367, 1397, 1445, 1494, 1509, 1628, 1704, 1762, 3085, 3146, 3150, 3153, 3164, 3172, 3179, 3242, 3614, 3754
Zero-point energy: 424 kJ/mol
Entropy at 298.15 K (vibrations below 60 cm^-1 counted as 60): 444.3 J/(mol K)
Rotational constants (GHz): 3.599, 0.347, 0.341